# Isomers, calculated (gas phase, 298.15 K)

## C5H7N3O2S (±2 kJ/mol)

isomer	enthalpy above the lowest of these (kJ/mol)
C=Cc1n[nH]nc1S(C)(=O)=O	172
OCNc1sncc1/C=N/O	166
NCS(=O)(=O)c1cccnn1	158
CS(=O)(=O)c1cc(N)ncn1	0

## C11H14OS (±1 kJ/mol)

isomer	enthalpy above the lowest of these (kJ/mol)
C=C[C@H](c1ccc(C)cc1)[S@](C)=O	2
C=C[C@H](c1ccc(C)cc1)[S@@](C)=O	0

## C14H20N4OS (±1.3 kJ/mol)

isomer	enthalpy above the lowest of these (kJ/mol)
CC(C)(C)[C@H]1CC[C@@H](C#Cc2ncsn2)N[C@H]1C(N)=O	17
CC(C)(C)[C@H]1CC[C@H](C#Cc2ncsn2)N[C@H]1C(N)=O	7
CC(C)(C)[C@H]1CC[C@@H](C#Cc2ncsn2)N[C@@H]1C(N)=O	3
CC(C)(C)[C@H]1CC[C@H](C#Cc2ncsn2)N[C@@H]1C(N)=O	0

## C6H14N2S (±0.8 kJ/mol)

isomer	enthalpy above the lowest of these (kJ/mol)
C[C@H]1SCCC[C@@H]1NN	1
C[C@H]1SCCC[C@H]1NN	0

## C6H11F2OP (±0.8 kJ/mol)

isomer	enthalpy above the lowest of these (kJ/mol)
CP(C)/C=C\[C@H](O)C(F)F	3
CP(C)/C=C/[C@H](O)C(F)F	0

## C7H14O (±0.8 kJ/mol)

isomer	enthalpy above the lowest of these (kJ/mol)
CCC/C=C\COC	6
CCC/C=C/COC	0

## C17H27N3O (±1.3 kJ/mol)

isomer	enthalpy above the lowest of these (kJ/mol)
NN[C@H](c1ccccc1)[C@H]1CC[C@H]1[C@H](O)[C@@H]1CCCCN1	13
NN[C@H](c1ccccc1)[C@H]1CC[C@@H]1[C@@H](O)[C@@H]1CCCCN1	6
NN[C@H](c1ccccc1)[C@@H]1CC[C@@H]1[C@H](O)[C@H]1CCCCN1	5
NN[C@H](c1ccccc1)[C@H]1CC[C@H]1[C@@H](O)[C@H]1CCCCN1	0

## C15H29N5O2Si (±1.4 kJ/mol)

isomer	enthalpy above the lowest of these (kJ/mol)
CN(CCN)[C@H]1[C@@H]2C[C@H]2C[C@H]([Si](C)(C)C)[C@H]1OCc1nnon1	108
CN(CCN)[C@H]1[C@H]2C[C@H]2C[C@@H]([Si](C)(C)C)[C@H]1OCc1nnon1	1
CN(CCN)[C@H]1[C@H]2C[C@H]2C[C@@H]([Si](C)(C)C)[C@@H]1OCc1nnon1	0